Reaction thermochemistry, calculated (isolated molecules, 298.15 K, from a machine-learned potential, ±3 kJ/mol)

| reaction | heat of reaction (kJ/mol) | Gibbs energy of reaction (kJ/mol) |
| --- | --- | --- |
| COc1cnc(S)nc1 + ClCl (chlorine) = Sc1ncc(OCCl)cn1 + Cl (hydrogen chloride) | -123 | -120 |
| COc1cnc(S)nc1 + O[N+](=O)[O-] (nitric acid) = COc1cnc(S)nc1[N+](=O)[O-] + O (water) | -96 | -92 |
| COc1cnc(S)nc1 + ClCl (chlorine) = COc1cnc(S)nc1Cl + Cl (hydrogen chloride) | -123 | -121 |
| COc1ncc(O)cn1 + ClCl (chlorine) = COc1ncc(O)c(Cl)n1 + Cl (hydrogen chloride) | -137 | -134 |
| COc1ncc(O)cn1 + O[N+](=O)[O-] (nitric acid) = COc1ncc(O)c([N+](=O)[O-])n1 + O (water) | -132 | -123 |
| COc1ncc(O)cn1 + ClCl (chlorine) = Oc1cnc(OCCl)nc1 + Cl (hydrogen chloride) | -123 | -120 |
| COc1ncc(S)cn1 + ClCl (chlorine) = COc1ncc(S)c(Cl)n1 + Cl (hydrogen chloride) | -127 | -125 |
| COc1ncc(S)cn1 + O[N+](=O)[O-] (nitric acid) = COc1ncc(S)c([N+](=O)[O-])n1 + O (water) | -105 | -98 |
| COc1ncc(S)cn1 + ClCl (chlorine) = Sc1cnc(OCCl)nc1 + Cl (hydrogen chloride) | -120 | -118 |
| CSc1cnc(F)nc1 + OO (hydrogen peroxide) = CS(=O)c1cnc(F)nc1 + O (water) | -206 | -199 |
| CSc1cnc(F)nc1 + ClCl (chlorine) = CSc1cnc(F)nc1Cl + Cl (hydrogen chloride) | -126 | -123 |
| CSc1cnc(F)nc1 + ClCl (chlorine) = Fc1ncc(SCCl)cn1 + Cl (hydrogen chloride) | -114 | -111 |
| CSc1cnc(F)nc1 + O[N+](=O)[O-] (nitric acid) = CSc1cnc(F)nc1[N+](=O)[O-] + O (water) | -99 | -94 |
| CSc1cnc(O)nc1 + O[N+](=O)[O-] (nitric acid) = CSc1cnc(O)nc1[N+](=O)[O-] + O (water) | -103 | -97 |
| CSc1cnc(O)nc1 + ClCl (chlorine) = Oc1ncc(SCCl)cn1 + Cl (hydrogen chloride) | -114 | -110 |
| CSc1cnc(O)nc1 + ClCl (chlorine) = CSc1cnc(O)nc1Cl + Cl (hydrogen chloride) | -126 | -123 |
| CSc1cnc(O)nc1 + OO (hydrogen peroxide) = CS(=O)c1cnc(O)nc1 + O (water) | -206 | -199 |
| CSc1cncnc1 + O[N+](=O)[O-] (nitric acid) = CSc1cnc([N+](=O)[O-])nc1 + O (water) | -104 | -99 |
| CSc1cncnc1 + O[N+](=O)[O-] (nitric acid) = CSc1cncnc1[N+](=O)[O-] + O (water) | -102 | -97 |
| CSc1cncnc1 + ClCl (chlorine) = CSc1cnc(Cl)nc1 + Cl (hydrogen chloride) | -123 | -121 |
| CSc1cncnc1 + ClCl (chlorine) = ClCSc1cncnc1 + Cl (hydrogen chloride) | -110 | -109 |
| CSc1cncnc1 + ClCl (chlorine) = CSc1cncnc1Cl + Cl (hydrogen chloride) | -125 | -123 |
| CSc1cncnc1 + OO (hydrogen peroxide) = CS(=O)c1cncnc1 + O (water) | -203 | -197 |
| CSc1ncc(F)cn1 + OO (hydrogen peroxide) = CS(=O)c1ncc(F)cn1 + O (water) | -181 | -176 |
| CSc1ncc(F)cn1 + ClCl (chlorine) = Fc1cnc(SCCl)nc1 + Cl (hydrogen chloride) | -108 | -105 |
| CSc1ncc(F)cn1 + O[N+](=O)[O-] (nitric acid) = CSc1ncc(F)c([N+](=O)[O-])n1 + O (water) | -90 | -85 |
| CSc1ncc(F)cn1 + ClCl (chlorine) = CSc1ncc(F)c(Cl)n1 + Cl (hydrogen chloride) | -121 | -119 |
| CSc1ncc(N)cn1 + ClCl (chlorine) = Nc1cnc(SCCl)nc1 + Cl (hydrogen chloride) | -110 | -107 |
| CSc1ncc(N)cn1 + ClCl (chlorine) = CSc1ncc(N)c(Cl)n1 + Cl (hydrogen chloride) | -136 | -133 |
| CSc1ncc(N)cn1 + O[N+](=O)[O-] (nitric acid) = CSc1ncc(N)c([N+](=O)[O-])n1 + O (water) | -125 | -118 |
| CSc1ncc(N)cn1 + OO (hydrogen peroxide) = CS(=O)c1ncc(N)cn1 + O (water) | -187 | -182 |
| Cc1cnc(Br)nc1 + O[N+](=O)[O-] (nitric acid) = Cc1cnc(Br)nc1[N+](=O)[O-] + O (water) | -104 | -96 |
| Cc1cnc(Br)nc1 + Cl (hydrogen chloride) = Cc1cnc(Cl)nc1 + Br (hydrogen bromide) | 1 | 1 |
| Cc1cnc(Br)nc1 + ClCl (chlorine) = Cc1cnc(Br)nc1Cl + Cl (hydrogen chloride) | -130 | -125 |
| Cc1cnc(Br)nc1 + ClCl (chlorine) = ClCc1cnc(Br)nc1 + Cl (hydrogen chloride) | -107 | -103 |
| Cc1cnc(C#N)nc1 + O[N+](=O)[O-] (nitric acid) = Cc1cnc(C#N)nc1[N+](=O)[O-] + O (water) | -99 | -91 |
| Cc1cnc(C#N)nc1 + C (methane) = C#N (hydrogen cyanide) + Cc1cnc(C)nc1 | 6 | 1 |
| Cc1cnc(C#N)nc1 + O (water) = Cc1cnc(C(N)=O)nc1 | -91 | -44 |
| Cc1cnc(C#N)nc1 + ClCl (chlorine) = N#Cc1ncc(CCl)cn1 + Cl (hydrogen chloride) | -104 | -100 |
| Cc1cnc(C#N)nc1 + ClCl (chlorine) = Cc1cnc(C#N)nc1Cl + Cl (hydrogen chloride) | -128 | -123 |
| Cc1cnc(C=O)nc1 + O[N+](=O)[O-] (nitric acid) = Cc1cnc(C=O)nc1[N+](=O)[O-] + O (water) | -105 | -97 |
| Cc1cnc(C=O)nc1 + NO (hydroxylamine) = Cc1cnc(C=NO)nc1 + O (water) | -66 | -57 |
| Cc1cnc(C=O)nc1 + CN (methylamine) = CN=Cc1ncc(C)cn1 + O (water) | -27 | -21 |
| Cc1cnc(C=O)nc1 + C (methane) = C=O (formaldehyde) + Cc1cnc(C)nc1 | 24 | 17 |
| Cc1cnc(C=O)nc1 + OO (hydrogen peroxide) = Cc1cnc(C(=O)O)nc1 + O (water) | -364 | -356 |
| Cc1cnc(C=O)nc1 + [H][H] (hydrogen) = Cc1cnc(CO)nc1 | -93 | -57 |
| Cc1cnc(C=O)nc1 + O (water) = Cc1cnc(C(O)O)nc1 | -39 | 9 |
| Cc1cnc(C=O)nc1 + C#N (hydrogen cyanide) = Cc1cnc(C(O)C#N)nc1 | -67 | -21 |
| Cc1cnc(CN)nc1 + C (methane) = CN (methylamine) + Cc1cnc(C)nc1 | 18 | 8 |
| Cc1cnc(CN)nc1 + ClCl (chlorine) = NCc1ncc(CCl)cn1 + Cl (hydrogen chloride) | -109 | -105 |
| Cc1cnc(CN)nc1 + ClCl (chlorine) = Cc1cnc(CN)nc1Cl + Cl (hydrogen chloride) | -134 | -130 |
| Cc1cnc(CN)nc1 + ClCl (chlorine) = Cc1cnc(C(N)Cl)nc1 + Cl (hydrogen chloride) | -143 | -140 |
| Cc1cnc(CN)nc1 + O[N+](=O)[O-] (nitric acid) = Cc1cnc(CN)nc1[N+](=O)[O-] + O (water) | -112 | -104 |